# Calculated electron affinities of radicals (isolated molecules, 298.15 K, machine-learned potential, ±2 kJ/mol)

radical	anion	electron affinity (kJ/mol)
CS(=O)[C]1CCO1	CS(=O)[C-]1CCO1	126.5
CC(C)(C)c1ccc2c([O])c[nH]c2c1	CC(C)(C)c1ccc2c([O-])c[nH]c2c1	148.6
[CH2]S(=O)C1CCO1	[CH2-]S(=O)C1CCO1	174.8
[O]CC1CC(Br)CO1	[O-]CC1CC(Br)CO1	234.4
[CH2]C(=O)c1ccnc(S)n1	[CH2-]C(=O)c1ccnc(S)n1	237.4
CC(C)C1=C[N]c2cc(C#N)ccc21	CC(C)c1c[n-]c2cc(C#N)ccc12	286.7
[C]#CCc1nccc(-c2ccco2)n1	[C-]#CCc1nccc(-c2ccco2)n1	287.3
CC(=O)c1ccnc([S])n1	CC(=O)c1ccnc([S-])n1	294.2
C[N]C(=O)c1cnccc1COCN1CCCCCOC1	C[N-]C(=O)c1cnccc1COCN1CCCCCOC1	303.9
[O]C(=O)c1ccccc1F	O=C([O-])c1ccccc1F	350.8